## Computed proton affinities (isolated molecules, 298.15 K, from a machine-learned potential, ±0.6 kcal/mol)

### CC(NC(=O)c1ccccc1)[N+](=O)[O-]

ion formed                          atom  proton affinity (kcal/mol)
CC(NC(=[OH+])c1ccccc1)[N+](=O)[O-]  O     209.6

### CC(S)NC(=O)c1ccccc1

ion formed               atom  proton affinity (kcal/mol)
CC(S)NC(=[OH+])c1ccccc1  O     214.8

### CCC(C)NC(=O)c1ccccc1

ion formed                atom  proton affinity (kcal/mol)
CCC(C)NC(=[OH+])c1ccccc1  O     220.8